**Isomers, calculated (isolated molecules, 298.15 K, ±0.3 kcal/mol)**

**C18H28FNO3**

{"isomer": "C[C@]12C[C@H](/N=C\\[C@H]3CO[C@H](OCF)C3)CC[C@H]1CCC[C@@H]2C=O", "delta_h_relative_to_the_lowest_isomer_listed_kcal_per_mol": 8.5}
{"isomer": "C[C@]12C[C@H](/N=C/[C@H]3CO[C@H](OCF)C3)CC[C@H]1CCC[C@@H]2C=O", "delta_h_relative_to_the_lowest_isomer_listed_kcal_per_mol": 3.3}
{"isomer": "C[C@]12C[C@H](/N=C/[C@H]3CO[C@@H](OCF)C3)CC[C@@H]1CCC[C@H]2C=O", "delta_h_relative_to_the_lowest_isomer_listed_kcal_per_mol": 2.5}
{"isomer": "C[C@]12C[C@H](/N=C/[C@@H]3CO[C@H](OCF)C3)CC[C@H]1CCC[C@@H]2C=O", "delta_h_relative_to_the_lowest_isomer_listed_kcal_per_mol": 0.0}

**C10H19NS**

{"isomer": "C1CC[C@H]2CCNCC[C@@H]2SC1", "delta_h_relative_to_the_lowest_isomer_listed_kcal_per_mol": 2.2}
{"isomer": "C1CC[C@H]2CCNCC[C@H]2SC1", "delta_h_relative_to_the_lowest_isomer_listed_kcal_per_mol": 0.0}

**C15H16N2O4S2**

{"isomer": "CC(=O)N[C@H]1CCN[C@@H]2c3cocc3[C@@]12S(=O)(=O)c1cccs1", "delta_h_relative_to_the_lowest_isomer_listed_kcal_per_mol": 19.6}
{"isomer": "CC(=O)N[C@H]1CCN[C@H]2c3cocc3[C@@]21S(=O)(=O)c1cccs1", "delta_h_relative_to_the_lowest_isomer_listed_kcal_per_mol": 17.1}
{"isomer": "CC(=O)N[C@H]1CCN[C@H]2c3cocc3[C@]21S(=O)(=O)c1cccs1", "delta_h_relative_to_the_lowest_isomer_listed_kcal_per_mol": 0.4}
{"isomer": "CC(=O)N[C@H]1CCN[C@@H]2c3cocc3[C@]12S(=O)(=O)c1cccs1", "delta_h_relative_to_the_lowest_isomer_listed_kcal_per_mol": 0.0}

**C9H10F2N2**

{"isomer": "C/N=C(/CC(F)F)c1ccncc1", "delta_h_relative_to_the_lowest_isomer_listed_kcal_per_mol": 0.0}
{"isomer": "C/N=C(\\CC(F)F)c1ccncc1", "delta_h_relative_to_the_lowest_isomer_listed_kcal_per_mol": 0.0}